## Binding of pairs of molecules, calculated (gas phase, best geometry found, against the relaxed molecules far apart, ±0.1 kcal/mol)

pair                                           interaction energy (kcal/mol)
CS(=O)(=O)C=N with acetaldehyde, CC=O          -7.8
C/C(O)=N/O with formaldehyde, C=O              -7.9
N#C[C@@H](O)CN with fluoromethane, CF          -5.1
N=CCN with methylamine, CN                     -5.5
C=COCBr with hydrogen chloride, Cl             -1.7
OC[C@@H]1O[C@@H]1O with chloroform, ClC(Cl)Cl  -2.5
[C-]#[N+]CC(C)=O with pyrrole, c1cc[nH]c1      -7.8
CC[C@@](C)(N)O with ethylene oxide, C1CO1      -7.3